**Calculated conformers (gas phase, atoms numbered as in the SMILES, hydrogens last, machine-learned potential, ±0.4 kJ/mol)**

C=C(C)/C=C/C=C/C=C\C(F)(F)F

| conformer | shape | ΔE (kJ/mol) |
| --- | --- | --- |
| 1 | C1-C2-C4-C5 -180°; C4-C5-C6-C7 -180°; C6-C7-C8-C9 -180°; C8-C9-C10-F11 0° | 0.00 |
| 2 | C1-C2-C4-C5 180°; C4-C5-C6-C7 -20°; C6-C7-C8-C9 -179°; C8-C9-C10-F11 -112° | 13.29 |
| 3 | C1-C2-C4-C5 32°; C4-C5-C6-C7 -180°; C6-C7-C8-C9 -180°; C8-C9-C10-F11 -2° | 13.39 |
| 4 | C1-C2-C4-C5 180°; C4-C5-C6-C7 -179°; C6-C7-C8-C9 35°; C8-C9-C10-F11 -82° | 16.39 |
| 5 | C1-C2-C4-C5 -34°; C4-C5-C6-C7 -25°; C6-C7-C8-C9 -179°; C8-C9-C10-F11 -114° | 26.31 |

C=C(C)/C=C/C=C\C=C\C(F)(F)F

| conformer | shape | ΔE (kJ/mol) |
| --- | --- | --- |
| 1 | C1-C2-C4-C5 180°; C4-C5-C6-C7 -180°; C6-C7-C8-C9 180°; C8-C9-C10-F11 121° | 0.00 |
| 2 | C1-C2-C4-C5 180°; C4-C5-C6-C7 176°; C6-C7-C8-C9 -41°; C8-C9-C10-F11 -120° | 12.64 |
| 3 | C1-C2-C4-C5 32°; C4-C5-C6-C7 -180°; C6-C7-C8-C9 -179°; C8-C9-C10-F11 120° | 13.37 |
| 4 | C1-C2-C4-C5 -180°; C4-C5-C6-C7 -40°; C6-C7-C8-C9 173°; C8-C9-C10-F11 2° | 13.78 |
| 5 | C1-C2-C4-C5 -30°; C4-C5-C6-C7 175°; C6-C7-C8-C9 -40°; C8-C9-C10-F11 -121° | 26.31 |

C=C(C)/C=C/C=C/C=C\[C@H]1CO1

| conformer | shape | ΔE (kJ/mol) |
| --- | --- | --- |
| 1 | C1-C2-C4-C5 180°; C4-C5-C6-C7 179°; C6-C7-C8-C9 -180°; C8-C9-C10-C11 149° | 0.00 |
| 2 | C1-C2-C4-C5 180°; C4-C5-C6-C7 180°; C6-C7-C8-C9 -180°; C8-C9-C10-C11 -71° | 4.49 |
| 3 | C1-C2-C4-C5 -179°; C4-C5-C6-C7 179°; C6-C7-C8-C9 -35°; C8-C9-C10-C11 136° | 10.77 |
| 4 | C1-C2-C4-C5 -30°; C4-C5-C6-C7 -179°; C6-C7-C8-C9 -178°; C8-C9-C10-C11 151° | 13.19 |
| 5 | C1-C2-C4-C5 28°; C4-C5-C6-C7 180°; C6-C7-C8-C9 180°; C8-C9-C10-C11 -78° | 17.94 |

C=C(C)/C=C/C=C\C=C/[C@H]1CO1

| conformer | shape | ΔE (kJ/mol) |
| --- | --- | --- |
| 1 | C1-C2-C4-C5 -179°; C4-C5-C6-C7 -179°; C6-C7-C8-C9 -180°; C8-C9-C10-C11 148° | 0.00 |
| 2 | C1-C2-C4-C5 -179°; C4-C5-C6-C7 -173°; C6-C7-C8-C9 50°; C8-C9-C10-C11 163° | 4.32 |
| 3 | C1-C2-C4-C5 -180°; C4-C5-C6-C7 -180°; C6-C7-C8-C9 180°; C8-C9-C10-C11 -77° | 5.84 |
| 4 | C1-C2-C4-C5 -179°; C4-C5-C6-C7 38°; C6-C7-C8-C9 -170°; C8-C9-C10-C11 151° | 13.31 |
| 5 | C1-C2-C4-C5 179°; C4-C5-C6-C7 -40°; C6-C7-C8-C9 172°; C8-C9-C10-C11 148° | 13.87 |

C=C(C)\C=C/C=C/C=C/[C@H]1CO1

| conformer | shape | ΔE (kJ/mol) |
| --- | --- | --- |
| 1 | C1-C2-C4-C5 -180°; C4-C5-C6-C7 -180°; C6-C7-C8-C9 -180°; C8-C9-C10-C11 153° | 0.00 |
| 2 | C1-C2-C4-C5 -47°; C4-C5-C6-C7 176°; C6-C7-C8-C9 180°; C8-C9-C10-C11 152° | 2.07 |
| 3 | C1-C2-C4-C5 179°; C4-C5-C6-C7 -180°; C6-C7-C8-C9 180°; C8-C9-C10-C11 -68° | 2.44 |
| 4 | C1-C2-C4-C5 -44°; C4-C5-C6-C7 175°; C6-C7-C8-C9 179°; C8-C9-C10-C11 -69° | 4.80 |
| 5 | C1-C2-C4-C5 46°; C4-C5-C6-C7 -177°; C6-C7-C8-C9 179°; C8-C9-C10-C11 -69° | 4.86 |

C=C(C)/C=C/C=C/C=C/CC(=O)O

| conformer | shape | ΔE (kJ/mol) |
| --- | --- | --- |
| 1 | C1-C2-C4-C5 180°; C4-C5-C6-C7 179°; C6-C7-C8-C9 179°; C8-C9-C10-C11 129°; C9-C10-C11-O12 12° | 0.00 |
| 2 | C1-C2-C4-C5 -180°; C4-C5-C6-C7 179°; C6-C7-C8-C9 180°; C8-C9-C10-C11 116°; C9-C10-C11-O12 -120° | 1.11 |
| 3 | C1-C2-C4-C5 179°; C4-C5-C6-C7 179°; C6-C7-C8-C9 180°; C8-C9-C10-C11 -4°; C9-C10-C11-O12 -28° | 7.20 |
| 4 | C1-C2-C4-C5 180°; C4-C5-C6-C7 -179°; C6-C7-C8-C9 29°; C8-C9-C10-C11 130°; C9-C10-C11-O12 12° | 12.81 |
| 5 | C1-C2-C4-C5 -32°; C4-C5-C6-C7 179°; C6-C7-C8-C9 180°; C8-C9-C10-C11 129°; C9-C10-C11-O12 12° | 13.23 |